Computed positions (nm), relaxed molecules. Atoms in the order of the SMILES, hydrogens last

{"atoms": ["C", "C", "C", "C", "C", "C", "C", "C", "N", "H", "H", "H", "H", "H", "H", "H", "H", "H", "H", "H", "H", "H", "H", "H"],
 "positions": [[-0.1721, 0.1962, 0.1769], [-0.1369, 0.2344, 0.0337], [-0.074, 0.12, -0.0414], [0.0165, 0.1472, -0.1581], [0.0732, 0.0962, -0.0273], [0.1314, -0.0398, -0.0208], [0.066, -0.1507, 0.0143], [0.1282, -0.2866, 0.0168], [0.0544, -0.3763, -0.0726], [-0.2167, 0.2796, 0.2308], [-0.0832, 0.1642, 0.2311], [-0.2433, 0.1136, 0.1784], [-0.2263, 0.2683, -0.019], [-0.0673, 0.3187, 0.0339], [-0.1357, 0.0314, -0.0499], [0.035, 0.2504, -0.1847], [0.0144, 0.0778, -0.2408], [0.1265, 0.171, 0.0303], [0.2364, -0.048, -0.0475], [-0.0389, -0.146, 0.0412], [0.2347, -0.2779, -0.0072], [0.1207, -0.3281, 0.1174], [0.0917, -0.4702, -0.0671], [0.0653, -0.3456, -0.1683]]}

Bonds of each atom but hydrogen, with their lengths:
C1: C2 0.1523, H10 0.1089, H11 0.1089, H12 0.1091
C2: C1 0.1523, C3 0.1506, H13 0.1092, H14 0.1093
C3: C2 0.1506, C4 0.1502, C5 0.1498, H15 0.1083
C4: C3 0.1502, C5 0.1514, H16 0.1082, H17 0.1080
C5: C3 0.1498, C4 0.1514, C6 0.1481, H18 0.1084
C6: C5 0.1481, C7 0.1334, H19 0.1087
C7: C6 0.1334, C8 0.1495, H20 0.1084
C8: C7 0.1495, N9 0.1466, H21 0.1095, H22 0.1091
N9: C8 0.1466, H23 0.1012, H24 0.1011

Double bond: C6=C7

SMILES: CC[C@H]1C[C@@H]1/C=C/CN

{"atoms": ["C", "O", "C", "C", "C", "C", "C", "C", "C", "C", "C", "N", "C", "C", "C", "C", "H", "H", "H", "H", "H", "H", "H", "H", "H", "H", "H", "H", "H", "H", "H", "H", "H"],
 "positions": [[-0.4027, 0.0921, 0.3931], [-0.2986, 0.0226, 0.3287], [-0.202, 0.111, 0.2765], [-0.097, 0.0303, 0.201], [0.017, 0.1194, 0.1621], [0.0571, 0.1387, 0.0364], [-0.0041, 0.0706, -0.0827], [0.1014, -0.0055, -0.1609], [0.1658, -0.1156, -0.1041], [0.2626, -0.1859, -0.174], [0.298, -0.1481, -0.3039], [0.3997, -0.2153, -0.3723], [0.2342, -0.0382, -0.3611], [0.1372, 0.0317, -0.29], [-0.1175, -0.0196, -0.043], [-0.1578, -0.0388, 0.0827], [-0.4715, 0.0181, 0.4329], [-0.456, 0.157, 0.323], [-0.3644, 0.1534, 0.4753], [-0.1548, 0.1674, 0.358], [-0.249, 0.183, 0.2083], [-0.0609, -0.0454, 0.2716], [0.068, 0.1714, 0.2425], [0.1405, 0.2048, 0.0163], [-0.0431, 0.1477, -0.1502], [0.139, -0.1466, -0.004], [0.3115, -0.2709, -0.1282], [0.412, -0.3111, -0.3436], [0.393, -0.2084, -0.4725], [0.2607, -0.0071, -0.4614], [0.0885, 0.1164, -0.3365], [-0.1668, -0.0726, -0.1236], [-0.2401, -0.1059, 0.1034]]}

Bonds of each atom but hydrogen, with their lengths:
C1: O2 0.1408, H17 0.1086, H18 0.1094, H19 0.1095
O2: C1 0.1408, C3 0.1410
C3: O2 0.1410, C4 0.1524, H20 0.1098, H21 0.1097
C4: C3 0.1524, C5 0.1498, C16 0.1499, H22 0.1096
C5: C4 0.1498, C6 0.1333, H23 0.1085
C6: C5 0.1333, C7 0.1502, H24 0.1083
C7: C6 0.1502, C8 0.1518, C15 0.1502, H25 0.1096
C8: C7 0.1518, C9 0.1396, C14 0.1390
C9: C8 0.1396, C10 0.1386, H26 0.1082
C10: C9 0.1386, C11 0.1398, H27 0.1082
C11: C10 0.1398, N12 0.1398, C13 0.1394
N12: C11 0.1398, H28 0.1008, H29 0.1007
C13: C11 0.1394, C14 0.1391, H30 0.1083
C14: C8 0.1390, C13 0.1391, H31 0.1082
C15: C7 0.1502, C16 0.1334, H32 0.1083
C16: C4 0.1499, C15 0.1334, H33 0.1082

Double bonds: C5=C6, C15=C16
Aromatic bonds: C8:C9, C8:C14, C9:C10, C10:C11, C11:C13, C13:C14

SMILES: COC[C@@H]1C=C[C@@H](c2ccc(N)cc2)C=C1

{"atoms": ["C", "C", "C", "O", "O", "C", "C", "O", "C", "H", "H", "H", "H", "H", "H", "H", "H", "H", "H"],
 "positions": [[-0.04, -0.1515, 0.3464], [-0.0869, -0.0817, 0.2433], [-0.0238, -0.0822, 0.1072], [0.1078, -0.1295, 0.1067], [-0.0319, 0.0508, 0.0601], [0.0049, 0.0638, -0.0723], [-0.0662, 0.1457, -0.15], [-0.0406, 0.1777, -0.2792], [0.0723, 0.1141, -0.3358], [0.0477, -0.214, 0.3364], [-0.089, -0.1484, 0.4424], [-0.1756, -0.0206, 0.2526], [-0.0777, -0.148, 0.0385], [0.1563, -0.0784, 0.1722], [0.0933, 0.0098, -0.1026], [-0.1532, 0.197, -0.1118], [0.0788, 0.1485, -0.4385], [0.0605, 0.0056, -0.3341], [0.1631, 0.1412, -0.2817]]}

Bonds of each atom but hydrogen, with their lengths:
C1: C2 0.1330, H10 0.1082, H11 0.1078
C2: C1 0.1330, C3 0.1500, H12 0.1081
C3: C2 0.1500, O4 0.1398, O5 0.1413, H13 0.1093
O4: C3 0.1398, H14 0.0962
O5: C3 0.1413, C6 0.1380
C6: O5 0.1380, C7 0.1334, H15 0.1079
C7: C6 0.1334, O8 0.1355, H16 0.1080
O8: C7 0.1355, C9 0.1414
C9: O8 0.1414, H17 0.1085, H18 0.1092, H19 0.1091

Double bonds: C1=C2, C6=C7

SMILES: C=C[C@H](O)O/C=C/OC

{"atoms": ["C", "C", "O", "S", "O", "O", "O", "C", "H", "H", "H", "H", "H", "H", "H", "H"],
 "positions": [[0.0149, 0.0944, 0.2377], [-0.0508, 0.0171, 0.1262], [-0.0194, 0.0776, -0.0026], [0.0998, 0.0156, -0.083], [0.2042, -0.021, 0.0051], [0.1198, 0.1022, -0.1928], [0.0391, -0.1205, -0.1327], [-0.062, -0.1105, -0.235], [0.1231, 0.0887, 0.2293], [-0.0159, 0.1987, 0.2346], [-0.0152, 0.0522, 0.3334], [-0.1592, 0.0218, 0.1319], [-0.0196, -0.0872, 0.1248], [-0.0196, -0.0657, -0.3243], [-0.1456, -0.051, -0.1989], [-0.0934, -0.2124, -0.2538]]}

Bonds of each atom but hydrogen, with their lengths:
C1: C2 0.1507, H9 0.1087, H10 0.1088, H11 0.1088
C2: C1 0.1507, O3 0.1457, H12 0.1087, H13 0.1089
O3: C2 0.1457, S4 0.1566
S4: O3 0.1566, O5 0.1414, O6 0.1413, O7 0.1571
O5: S4 0.1414
O6: S4 0.1413
O7: S4 0.1571, C8 0.1442
C8: O7 0.1442, H14 0.1085, H15 0.1088, H16 0.1083

Double bonds: S4=O5, S4=O6

SMILES: CCOS(=O)(=O)OC